Reaction enthalpies from bond strengths (computed, gas phase, 298.15 K, bond dissociation enthalpies in kJ/mol, machine-learned potential, ±2 kJ/mol)

CC(C)(C)c1cc(C2CC2)ccn1 + hydrogen chloride, Cl → CC(C)(C)c1cc(Cl)ccn1 + cyclopropane, C1CC1; broken C-C in CC(C)(C)c1cc(C2CC2)ccn1 471, Cl-H in hydrogen chloride, Cl 431; formed C-Cl in CC(C)(C)c1cc(Cl)ccn1 402, C-H in cyclopropane, C1CC1 455; ΔH 902 - 857 = 45 kJ/mol

COC(=O)CC(O)COC(C)=O + hydrogen, [H][H] → methyl acetate, COC(C)=O + CC(=O)OCCO; broken C-C in COC(=O)CC(O)COC(C)=O 336, H-H in hydrogen, [H][H] 435; formed C-H in methyl acetate, COC(C)=O 412, C-H in CC(=O)OCCO 382; ΔH 771 - 794 = -23 kJ/mol